Geometry of CNc1ccc(Nc2cc(OC)cc(O)c2SC)[nH]1, C13H17N3O2S (computed, gas phase, Å, at the energy minimum)

36
C13H17N3O2S
C 3.5803 -2.3967 3.6632
N 2.3378 -2.4232 2.9098
C 1.8539 -1.1617 2.5501
C 2.3403 0.1058 2.7703
C 1.3827 1.0207 2.2333
C 0.3542 0.2877 1.7123
N -0.8132 0.6898 1.0542
C -0.9885 0.4697 -0.3043
C 0.0849 0.1555 -1.1263
C -0.1219 -0.0234 -2.4942
O 0.9919 -0.3260 -3.2072
C 0.8350 -0.5102 -4.6013
C -1.3842 0.0996 -3.0633
C -2.4534 0.4192 -2.2301
O -3.6707 0.5424 -2.8083
C -2.2810 0.6089 -0.8574
S -3.6708 1.0135 0.1410
C -3.4861 2.8140 0.2490
N 0.6513 -1.0508 1.9101
H 3.4084 -1.8930 4.6122
H 4.3917 -1.8794 3.1412
H 3.8882 -3.4186 3.8677
H 2.4150 -3.0276 2.1041
H 3.2709 0.3520 3.2490
H 1.4459 2.0947 2.2165
H -1.6719 0.6876 1.5846
H 1.0821 0.0578 -0.7231
H 0.4581 0.3955 -5.0784
H 1.8241 -0.7378 -4.9840
H 0.1606 -1.3405 -4.8155
H -1.5731 -0.0380 -4.1150
H -4.3012 0.7287 -2.0964
H -3.5795 3.2611 -0.7367
H -4.2801 3.1799 0.8965
H -2.5188 3.0577 0.6805
H 0.0371 -1.8150 1.6962

Rotational constants (GHz): 0.463, 0.201, 0.153